Bonds broken and formed, calculated (gas phase, 298.15 K, bond dissociation enthalpies in kJ/mol, from a machine-learned potential, ±2 kJ/mol):

COC(=O)CCC(C)c1ccccc1 + N -> CN + COC(=O)CCCc1ccccc1: ΔH 51.8 kJ/mol
  broken: C-C in COC(=O)CCC(C)c1ccccc1 328.8, N-H in N 448.6
  formed: C-N in CN 352.4, C-H in COC(=O)CCCc1ccccc1 373.2

COC(C)CCC(=O)O + N -> COC(N)CCC(=O)O + C: ΔH 6.7 kJ/mol
  broken: C-C in COC(C)CCC(=O)O 362.7, N-H in N 448.6
  formed: C-N in COC(N)CCC(=O)O 366.6, C-H in C 438.0